Proton affinities of CSc1nc(F)co1, computed (gas phase, 298.15 K, machine-learned potential, ±1.9 kJ/mol)

ion formed	atom	proton affinity (kJ/mol)
CSc1[nH+]c(F)co1	N	868.1
C[SH+]c1nc(F)co1	S	757.7